## Calculated electron affinities of radicals (gas phase, 298.15 K, machine-learned potential, ±0.5 kcal/mol)

radical: anion | electron affinity (kcal/mol)
- CC(C)(C)C1CCN(C[NH])C1: CC(C)(C)C1CCN(C[NH-])C1 | 24.7
- C=CCCCO[O]: C=CCCCO[O-] | 31.6
- [CH2]C(=O)NC1CCC(CC)CC1: [CH2-]C(=O)NC1CCC(CC)CC1 | 35.1
- [N-]=[N+]=Cc1ccc([NH])cc1: [N-]=[N+]=Cc1ccc([NH-])cc1 | 38.4
- C=CC(SC=C[CH]C(=O)O)C1CC1: C=CC(SC=C[CH-]C(=O)O)C1CC1 | 47.7
- [CH2]C(=O)OC1CC(=O)N(C(C)C)C1: [CH2-]C(=O)OC1CC(=O)N(C(C)C)C1 | 49.0
- N#Cc1cscc1C[O]: N#Cc1cscc1C[O-] | 58.2
- CCC1CCC([N]C(C)=O)CC1: CCC1CCC([N-]C(C)=O)CC1 | 62.2
- Cc1cccc(S(=O)(=O)[N]CC(F)(F)F)c1: Cc1cccc(S(=O)(=O)[N-]CC(F)(F)F)c1 | 81.9
- C=CC(SC=CCC([O])=O)C1CC1: C=CC(SC=CCC(=O)[O-])C1CC1 | 87.6